# Calculated bond dissociation enthalpy by substituent (gas phase, 298.15 K, ±0.5 kcal/mol)

substituent	molecule	product	bond dissociation enthalpy (kcal/mol)
acetoxy	COc1cccc(OC(C)=O)c1	COc1cc[c]c(OC(C)=O)c1 + [H]	114.8
hydroxymethyl	COc1cccc(CO)c1	COc1cc[c]c(CO)c1 + [H]	113.7
ethyl	CCc1cccc(OC)c1	CCc1[c]ccc(OC)c1 + [H]	113.5
benzyl	COc1cccc(Cc2ccccc2)c1	COc1cc[c]c(Cc2ccccc2)c1 + [H]	113.6
tert-butyl	COc1cccc(C(C)(C)C)c1	COc1cc[c]c(C(C)(C)C)c1 + [H]	112.3
formyl	COc1cccc(C=O)c1	COc1cc[c]c(C=O)c1 + [H]	114.4
methoxy	COc1cccc(OC)c1	COc1[c]ccc(OC)c1 + [H]	113.6
trifluoromethyl	COc1cccc(C(F)(F)F)c1	COc1cc[c]c(C(F)(F)F)c1 + [H]	115.2
methylsulfonyl	COc1cccc(S(C)(=O)=O)c1	COc1cc[c]c(S(C)(=O)=O)c1 + [H]	115.4
fluoro	COc1cccc(F)c1	COc1cc[c]c(F)c1 + [H]	116.2
chloro	COc1cccc(Cl)c1	COc1cc[c]c(Cl)c1 + [H]	115.5
acetyl	COc1cccc(C(C)=O)c1	COc1cc[c]c(C(C)=O)c1 + [H]	112.9